# Computed isomers (isolated molecules, 298.15 K)

## C7H14O2S2 (±0.9 kJ/mol)

| isomer | relative enthalpy (kJ/mol) |
| --- | --- |
| C[C@H]1CCCS[C@@H]1S(C)(=O)=O | 0 |
| C[C@H]1CCCS[C@H]1S(C)(=O)=O | 5 |

## C9H10N2O4S (±3 kJ/mol)

| isomer | relative enthalpy (kJ/mol) |
| --- | --- |
| NC(=O)CNS(=O)(=O)c1cccc(C=O)c1 | 0 |
| NC(=O)c1cccc(S(=O)(=O)NCC=O)c1 | 16 |
| CSN[C@H](C(=O)O)c1ccc([N+](=O)[O-])cc1 | 258 |
| C=Cc1cccc(S(=O)(=O)NC[N+](=O)[O-])c1 | 339 |
| CS(=O)(=O)/C=N/Cc1ccc([N+](=O)[O-])cc1 | 375 |
| C[S@](=O)[C@H](Cc1ccc([N+](=O)[O-])cc1)N=O | 558 |